Calculated positions (Å), molecules relaxed and distorted. Atoms in the order of the SMILES, hydrogens last

CP(C)c1cccc(Cc2ccc(F)cc2)c1

Relaxed:
Positions:
C1 2.851 -2.190 -0.391
P2 2.115 -2.213 1.293
C3 2.504 -0.488 1.801
C4 0.335 -2.025 0.893
C5 -0.579 -2.875 1.517
C6 -1.943 -2.741 1.278
C7 -2.404 -1.756 0.411
C8 -1.510 -0.899 -0.229
C9 -2.007 0.162 -1.186
C10 -1.286 1.478 -1.044
C11 -0.542 2.013 -2.091
C12 0.139 3.220 -1.952
C13 0.061 3.881 -0.743
F14 0.716 5.045 -0.593
C15 -0.666 3.383 0.325
C16 -1.335 2.178 0.164
C17 -0.147 -1.046 0.021
H18 2.579 -3.102 -0.919
H19 2.533 -1.328 -0.979
H20 3.937 -2.165 -0.294
H21 2.203 0.244 1.050
H22 3.578 -0.402 1.969
H23 1.992 -0.266 2.736
H24 -0.217 -3.635 2.198
H25 -2.646 -3.397 1.771
H26 -3.466 -1.647 0.233
H27 -3.076 0.307 -1.023
H28 -1.895 -0.195 -2.212
H29 -0.489 1.481 -3.032
H30 0.720 3.642 -2.759
H31 -0.698 3.932 1.254
H32 -1.896 1.768 0.995
H33 0.544 -0.365 -0.462

45.2 kJ/mol higher:
Positions:
C1 2.835 -2.183 -0.411
P2 2.132 -2.184 1.262
C3 2.524 -0.477 1.771
C4 0.369 -2.005 0.898
C5 -0.550 -2.883 1.529
C6 -1.951 -2.713 1.308
C7 -2.430 -1.788 0.405
C8 -1.530 -0.892 -0.226
C9 -1.998 0.181 -1.167
C10 -1.289 1.489 -1.064
C11 -0.547 2.029 -2.069
C12 0.178 3.234 -1.971
C13 0.071 3.888 -0.754
F14 0.734 5.019 -0.574
C15 -0.691 3.358 0.319
C16 -1.330 2.166 0.145
C17 -0.169 -1.059 0.015
H18 2.586 -3.070 -0.910
H19 2.515 -1.337 -0.973
H20 3.954 -2.199 -0.303
H21 2.226 0.232 1.039
H22 3.601 -0.393 1.972
H23 1.991 -0.289 2.681
H24 -0.202 -3.627 2.197
H25 -2.628 -3.370 1.754
H26 -3.450 -1.666 0.253
H27 -3.075 0.294 -1.035
H28 -1.903 -0.182 -2.204
H29 -0.485 1.471 -3.029
H30 0.725 3.629 -2.752
H31 -0.693 3.923 1.241
H32 -1.870 1.743 0.971
H33 0.515 -0.335 -0.481

CS(=O)(=O)/C=C/[C@@H](C=O)[C@H]1CO1

477.8 kJ/mol higher:
Positions:
C1 -0.459 0.228 3.471
S2 -1.226 -0.583 2.294
O3 -0.707 -1.986 2.208
O4 -2.575 -0.394 2.413
C5 -0.596 0.361 0.816
C6 0.205 -0.390 0.001
C7 0.645 0.365 -1.193
C8 2.167 0.610 -1.056
O9 2.690 0.397 -0.232
C10 0.434 -0.448 -2.405
C11 -0.702 -0.252 -3.289
O12 0.497 0.276 -3.675
H13 -0.817 1.247 3.697
H14 -0.847 -0.241 4.473
H15 0.625 0.069 3.481
H16 -1.037 1.227 0.706
H17 0.655 -1.257 0.344
H18 0.273 1.446 -1.420
H19 2.695 1.167 -1.996
H20 0.822 -1.429 -2.275
H21 -1.458 0.613 -3.059
H22 -1.187 -1.036 -3.886

Relaxed:
Positions:
C1 -0.469 0.210 3.643
S2 -1.249 -0.610 2.288
O3 -0.731 -1.944 2.222
O4 -2.661 -0.380 2.384
C5 -0.672 0.281 0.889
C6 0.224 -0.266 0.073
C7 0.715 0.386 -1.177
C8 2.216 0.620 -1.132
O9 2.903 0.379 -0.171
C10 0.395 -0.452 -2.396
C11 -0.765 -0.157 -3.230
O12 0.556 0.213 -3.647
H13 -0.765 1.255 3.646
H14 -0.832 -0.287 4.541
H15 0.607 0.098 3.549
H16 -1.124 1.252 0.736
H17 0.613 -1.249 0.316
H18 0.246 1.364 -1.322
H19 2.645 1.028 -2.061
H20 0.774 -1.469 -2.379
H21 -1.406 0.673 -2.959
H22 -1.220 -0.947 -3.812

COC(=O)COOC(C)=O

719.1 kJ/mol higher:
Positions:
C1 -2.230 -2.261 -0.199
O2 -2.030 -0.918 -0.919
C3 -1.057 -0.540 -0.192
O4 -0.476 -0.733 0.748
C5 -0.646 0.922 -0.973
O6 0.253 1.528 -0.636
O7 1.660 0.797 -1.022
C8 2.467 0.762 0.109
C9 1.876 1.492 1.413
O10 3.210 -0.009 0.008
H11 -2.931 -2.747 -0.758
H12 -1.307 -3.054 -0.162
H13 -2.630 -2.156 0.794
H14 -1.792 1.409 -1.198
H15 -0.349 0.526 -1.905
H16 1.909 2.584 1.096
H17 2.990 1.384 2.023
H18 1.075 0.922 1.618

Relaxed:
Positions:
C1 -2.238 -2.341 -0.171
O2 -1.891 -1.148 -0.891
C3 -0.986 -0.379 -0.282
O4 -0.478 -0.623 0.778
C5 -0.719 0.860 -1.115
O6 0.360 1.611 -0.626
O7 1.530 0.804 -0.946
C8 2.386 0.704 0.130
C9 2.020 1.434 1.380
O10 3.364 0.043 -0.057
H11 -2.976 -2.845 -0.785
H12 -1.358 -2.963 -0.036
H13 -2.652 -2.085 0.800
H14 -1.579 1.526 -1.047
H15 -0.571 0.582 -2.158
H16 1.864 2.489 1.170
H17 2.832 1.302 2.086
H18 1.093 1.027 1.774